Geometry, computed (gas phase, Å, at the energy minimum)

FC[C@H]1CC[C@H](c2ccc(Cl)cc2)CC1, C13H16ClF

31
C13H16ClF
F -2.339 -3.075 3.017
C -2.619 -1.773 2.618
C -1.745 -1.377 1.454
C -2.126 0.021 0.973
C -1.248 0.469 -0.190
C 0.238 0.420 0.178
C 1.115 0.882 -0.958
C 1.920 2.011 -0.825
C 2.739 2.445 -1.863
C 2.752 1.735 -3.053
Cl 3.770 2.260 -4.352
C 1.959 0.606 -3.218
C 1.148 0.190 -2.171
C 0.615 -0.983 0.660
C -0.265 -1.429 1.822
H -2.440 -1.124 3.478
H -3.676 -1.734 2.354
H -1.929 -2.087 0.640
H -2.012 0.727 1.803
H -3.177 0.046 0.678
H -1.424 -0.185 -1.049
H -1.516 1.479 -0.503
H 0.394 1.110 1.015
H 1.910 2.564 0.105
H 3.362 3.321 -1.750
H 1.982 0.066 -4.153
H 0.535 -0.692 -2.307
H 0.504 -1.688 -0.170
H 1.666 -1.001 0.950
H -0.095 -0.768 2.679
H 0.003 -2.436 2.139

Rotational constants (GHz): 2.140, 0.172, 0.171

O=C(Nc1nc(S(=O)(=O)c2cccnc2Cl)ns1)c1ccccc1, C14H9ClN4O3S2

33
C14H9ClN4O3S2
O -2.452 -0.363 -1.559
C -2.649 0.222 -0.509
N -1.580 0.653 0.240
C -0.289 0.440 -0.167
N 0.730 0.822 0.563
C 1.844 0.463 -0.119
S 3.441 0.859 0.569
O 3.911 2.041 -0.085
O 3.346 0.805 1.989
C 4.435 -0.483 -0.016
C 5.523 -0.177 -0.819
C 6.357 -1.206 -1.233
C 6.053 -2.497 -0.832
N 4.997 -2.809 -0.072
C 4.216 -1.823 0.322
Cl 2.855 -2.274 1.279
N 1.777 -0.140 -1.274
S 0.172 -0.341 -1.630
C -4.003 0.497 0.035
C -4.248 1.476 0.999
C -5.541 1.685 1.461
C -6.589 0.917 0.967
C -6.347 -0.055 -0.000
C -5.058 -0.261 -0.470
H -1.698 1.056 1.155
H 5.693 0.853 -1.099
H 7.218 -1.012 -1.854
H 6.674 -3.331 -1.130
H -3.451 2.105 1.373
H -5.730 2.450 2.200
H -7.594 1.079 1.330
H -7.162 -0.649 -0.387
H -4.848 -1.004 -1.226

Rotational constants (GHz): 0.559, 0.082, 0.080

C[C@@H](O)[C@H](O)c1ccc(Cl)cc1, C9H11ClO2

23
C9H11ClO2
C 1.876 -0.455 -1.515
C 1.992 -0.292 -0.018
O 3.314 0.126 0.263
C 1.006 0.727 0.544
O 1.325 0.810 1.933
C -0.427 0.327 0.320
C -1.194 0.955 -0.658
C -2.505 0.560 -0.904
C -3.046 -0.475 -0.154
Cl -4.676 -0.976 -0.448
C -2.304 -1.112 0.833
C -0.996 -0.707 1.064
H 2.029 0.503 -2.011
H 2.641 -1.146 -1.863
H 0.899 -0.847 -1.791
H 1.787 -1.249 0.480
H 3.334 0.371 1.193
H 1.202 1.687 0.056
H 0.772 1.483 2.334
H -0.766 1.762 -1.238
H -3.102 1.048 -1.660
H -2.749 -1.911 1.406
H -0.412 -1.190 1.835

Rotational constants (GHz): 2.157, 0.362, 0.344

CN(C)[C@@H]1CCOc2cc(CCO)ccc21, C13H19NO2

35
C13H19NO2
C -0.147 1.202 -2.932
N 1.147 1.021 -2.298
C 2.207 1.034 -3.287
C 1.225 -0.150 -1.427
C 0.936 -1.498 -2.091
C 0.874 -2.566 -1.022
O -0.226 -2.353 -0.144
C -0.343 -1.081 0.336
C -1.201 -0.921 1.427
C -1.402 0.330 1.995
C -2.268 0.487 3.214
C -1.435 0.443 4.492
O -0.779 -0.799 4.663
C -0.719 1.427 1.458
C 0.124 1.262 0.371
C 0.323 0.012 -0.219
H -0.361 0.450 -3.705
H -0.170 2.182 -3.407
H -0.937 1.164 -2.184
H 2.109 0.241 -4.043
H 2.196 1.990 -3.809
H 3.172 0.924 -2.795
H 2.261 -0.177 -1.071
H 1.710 -1.749 -2.817
H -0.023 -1.473 -2.612
H 0.720 -3.556 -1.442
H 1.799 -2.575 -0.435
H -1.710 -1.794 1.813
H -2.796 1.442 3.175
H -3.012 -0.309 3.252
H -2.078 0.564 5.362
H -0.712 1.265 4.485
H -0.253 -0.961 3.875
H -0.860 2.410 1.888
H 0.630 2.112 -0.065

Rotational constants (GHz): 1.071, 0.299, 0.257

CC(=O)Nc1cnc(CO)cn1, C7H9N3O2

21
C7H9N3O2
C 3.845 1.395 0.862
C 2.741 0.594 0.220
O 2.952 -0.211 -0.664
N 1.485 0.867 0.703
C 0.270 0.317 0.296
C 0.130 -0.664 -0.689
N -1.079 -1.133 -0.999
C -2.135 -0.646 -0.355
C -3.485 -1.204 -0.732
O -3.384 -2.185 -1.729
C -1.975 0.334 0.621
N -0.782 0.814 0.949
H 4.156 2.172 0.166
H 3.548 1.859 1.800
H 4.692 0.737 1.031
H 1.387 1.547 1.439
H 0.985 -1.059 -1.210
H -3.956 -1.629 0.159
H -4.124 -0.387 -1.080
H -2.443 -2.256 -1.939
H -2.827 0.739 1.152

Rotational constants (GHz): 2.955, 0.442, 0.386

C#Cc1cc(O)no1, C5H3NO2

11
C5H3NO2
C -1.129 -0.891 2.832
C -0.760 -0.494 1.756
C -0.319 -0.033 0.492
C 0.674 -0.451 -0.334
C 0.569 0.446 -1.423
O 1.352 0.433 -2.509
N -0.391 1.320 -1.273
O -0.971 1.021 -0.043
H -1.455 -1.239 3.781
H 1.365 -1.260 -0.192
H 1.064 1.147 -3.087

Rotational constants (GHz): 7.872, 1.308, 1.122